Reaction enthalpies from bond strengths, calculated (isolated molecules, 298.15 K, bond dissociation enthalpies in kJ/mol, from a machine-learned potential, ±2 kJ/mol)

C=C(C=CCCO)OC + hydrogen ([H][H]) -> C=CC=CCCO + methanol (CO); broken C-O in C=C(C=CCCO)OC 388.5, H-H in hydrogen ([H][H]) 435.4; formed C-H in C=CC=CCCO 424.2, O-H in methanol (CO) 438.1; ΔH 823.9 - 862.3 = -38.4 kJ/mol

C=C(C=CCF)C(N)=O + chlorine (ClCl) -> hydrogen chloride (Cl) + C=C(C=CC(F)Cl)C(N)=O; broken H-C in C=C(C=CCF)C(N)=O 332.3, Cl-Cl in chlorine (ClCl) 242.0; formed H-Cl in hydrogen chloride (Cl) 431.1, C-Cl in C=C(C=CC(F)Cl)C(N)=O 270.3; ΔH 574.3 - 701.4 = -127.1 kJ/mol

C=C(C=CCN)CC + hydrogen chloride (Cl) -> NCCl + C=CC(=C)CC; broken C-C in C=C(C=CCN)CC 391.7, Cl-H in hydrogen chloride (Cl) 431.1; formed C-Cl in NCCl 342.8, C-H in C=CC(=C)CC 464.4; ΔH 822.8 - 807.2 = 15.6 kJ/mol